## Calculated electron affinities of radicals (isolated molecules, 298.15 K, machine-learned potential, ±3 kJ/mol)

{"radical": "CC(C)(C)CCCCC[O]", "anion": "CC(C)(C)CCCCC[O-]", "electron_affinity_kj_per_mol": 181.1}
{"radical": "CC(C)c1cnc2cccc(F)c2c1[N]Cc1ccccc1", "anion": "CC(C)c1cnc2cccc(F)c2c1[N-]Cc1ccccc1", "electron_affinity_kj_per_mol": 245.0}